Conformers (computed, gas phase, atoms numbered as in the SMILES, hydrogens last, ±0.4 kJ/mol)

O=[N+]([O-])[C@@H](c1cnc2c(n1)CCOC2)[C@@H]1CCN[C@H](S)S1:

conformer: shape | ΔE (kJ/mol)
1: O1-N2-C4-C5 -77°; N2-C4-C5-C6 -95°; N2-C4-C15-C16 -178°; N18-C19-S20-H37 -57°; C4 on C15 equatorial; S20 on C19 equatorial | 0.00
2: O1-N2-C4-C5 109°; N2-C4-C5-C6 62°; N2-C4-C15-C16 -178°; N18-C19-S20-H37 -57°; C4 on C15 equatorial; S20 on C19 equatorial | 0.02
3: O1-N2-C4-C5 108°; N2-C4-C5-C6 58°; N2-C4-C15-C16 -178°; N18-C19-S20-H37 -58°; C4 on C15 equatorial; S20 on C19 equatorial | 0.97
4: O1-N2-C4-C5 167°; N2-C4-C5-C6 53°; N2-C4-C15-C16 -62°; N18-C19-S20-H37 -58°; C4 on C15 equatorial; S20 on C19 equatorial | 4.44
5: O1-N2-C4-C5 -13°; N2-C4-C5-C6 54°; N2-C4-C15-C16 -61°; N18-C19-S20-H37 -56°; C4 on C15 equatorial; S20 on C19 equatorial | 4.52

O=[N+]([O-])[C@@H](c1cnc2c(n1)CCOC2)[C@H]1CCN[C@@H](S)S1:

1: O1-N2-C4-C5 92°; N2-C4-C5-C6 -103°; N2-C4-C15-C16 57°; N18-C19-S20-H37 164°; C4 on C15 equatorial; S20 on C19 equatorial | 0.00
2: O1-N2-C4-C5 114°; N2-C4-C5-C6 72°; N2-C4-C15-C16 58°; N18-C19-S20-H37 162°; C4 on C15 equatorial; S20 on C19 equatorial | 0.87
3: O1-N2-C4-C5 119°; N2-C4-C5-C6 -5°; N2-C4-C15-C16 -67°; N18-C19-S20-H37 79°; C4 on C15 equatorial; S20 on C19 equatorial | 9.54
4: O1-N2-C4-C5 102°; N2-C4-C5-C6 -89°; N2-C4-C15-C16 57°; N18-C19-S20-H37 64° | 10.55
5: O1-N2-C4-C5 -60°; N2-C4-C5-C6 74°; N2-C4-C15-C16 57°; N18-C19-S20-H37 63° | 14.71

O=[N+]([O-])[C@@H](c1cnc2c(n1)CCOC2)[C@H]1CCN[C@H](S)S1:

1: O1-N2-C4-C5 115°; N2-C4-C5-C6 66°; N2-C4-C15-C16 59°; N18-C19-S20-H37 -162°; C4 on C15 axial; S20 on C19 equatorial | 0.00
2: O1-N2-C4-C5 115°; N2-C4-C5-C6 75°; N2-C4-C15-C16 58°; N18-C19-S20-H37 50°; C4 on C15 equatorial; S20 on C19 axial | 3.37
3: O1-N2-C4-C5 -65°; N2-C4-C5-C6 76°; N2-C4-C15-C16 55°; N18-C19-S20-H37 54° | 14.09
4: O1-N2-C4-C5 137°; N2-C4-C5-C6 -43°; N2-C4-C15-C16 -56°; N18-C19-S20-H37 -179°; C4 on C15 equatorial; S20 on C19 axial | 14.52
5: O1-N2-C4-C5 84°; N2-C4-C5-C6 -103°; N2-C4-C15-C16 63°; N18-C19-S20-H37 -159° | 16.18